## Calculated reaction enthalpies from bond strengths (isolated molecules, 298.15 K, bond dissociation enthalpies in kJ/mol, from a machine-learned potential, ±2 kJ/mol)

NC(=O)CCCON=O + water, O -> hydroxylamine, NO + O=CCCCON=O
Broken: N-C in NC(=O)CCCON=O 417, O-H in water, O 496
Formed: N-O in hydroxylamine, NO 266, C-H in O=CCCCON=O 376
ΔH = 913 - 642 = 271 kJ/mol

Cc1nnon1 + hydrogen fluoride, F -> fluoromethane, CF + c1nnon1
Broken: C-C in Cc1nnon1 493, F-H in hydrogen fluoride, F 570
Formed: C-F in fluoromethane, CF 461, C-H in c1nnon1 515
ΔH = 1063 - 976 = 87 kJ/mol